# Electron affinities of radicals, calculated (gas phase, 298.15 K, machine-learned potential, ±2 kJ/mol)

radical	anion	electron affinity (kJ/mol)
[CH2]C(=O)Oc1ccc(Cl)nc1	[CH2-]C(=O)Oc1ccc(Cl)nc1	242.6